Vibrations (computed, isolated molecules, harmonic)

**C[C@H](CN[C@@H]1CSCS[C@@H]1C(=O)OC1CCCCCC1)C1CCC1, C19H33NO2S2**

Harmonic vibrations (cm^-1): 14, 18, 27, 34, 46, 58, 75, 82, 96, 102, 105, 120, 146, 154, 176, 183, 192, 218, 225, 239, 258, 277, 294, 317, 332, 343, 351, 354, 386, 398, 412, 433, 469, 492, 507, 530, 556, 624, 634, 663, 692, 734, 744, 759, 767, 777, 787, 788, 791, 806, 830, 857, 866, 883, 897, 902, 909, 911, 924, 939, 957, 963, 970, 976, 997, 1011, 1023, 1037, 1040, 1041, 1057, 1063, 1085, 1088, 1098, 1144, 1150, 1156, 1166, 1168, 1173, 1200, 1208, 1209, 1215, 1222, 1226, 1231, 1240, 1247, 1257, 1259, 1263, 1274, 1276, 1284, 1292, 1304, 1309, 1311, 1314, 1319, 1342, 1344, 1357, 1367, 1368, 1376, 1388, 1395, 1396, 1402, 1404, 1410, 1419, 1423, 1434, 1463, 1482, 1486, 1490, 1491, 1494, 1494, 1500, 1507, 1508, 1510, 1512, 1517, 1517, 1774, 2958, 2984, 3020, 3021, 3022, 3025, 3026, 3029, 3031, 3034, 3036, 3040, 3041, 3044, 3046, 3050, 3056, 3064, 3066, 3067, 3072, 3073, 3081, 3092, 3096, 3098, 3105, 3109, 3112, 3123, 3129, 3129, 3499
Zero-point energy: 1323.5 kJ/mol
Entropy at 298.15 K (vibrations below 60 cm^-1 counted as 60): 715.7 J/(mol K)
Rotational constants (GHz): 0.211, 0.138, 0.092

**C[C@H](CNCc1ccc[nH]1)n1cnnc1/C=N/O, C11H16N6O**

Harmonic vibrations (cm^-1): 35, 59, 66, 83, 98, 115, 132, 165, 169, 188, 231, 262, 281, 284, 308, 353, 390, 409, 438, 455, 480, 498, 527, 554, 629, 640, 663, 674, 717, 729, 736, 768, 820, 835, 854, 888, 895, 896, 912, 958, 959, 970, 993, 1018, 1026, 1045, 1060, 1076, 1113, 1135, 1137, 1157, 1190, 1217, 1231, 1247, 1267, 1273, 1282, 1320, 1338, 1371, 1384, 1402, 1410, 1422, 1438, 1444, 1454, 1481, 1487, 1498, 1505, 1509, 1513, 1523, 1534, 1555, 1623, 1688, 2928, 3042, 3049, 3050, 3092, 3114, 3121, 3132, 3158, 3250, 3264, 3275, 3284, 3558, 3675, 3682
Zero-point energy: 736.7 kJ/mol
Entropy at 298.15 K (vibrations below 60 cm^-1 counted as 60): 542.6 J/(mol K)
Rotational constants (GHz): 0.717, 0.304, 0.235

**C[C@](CNN)(CC(F)F)c1cc(CN)co1, C10H17F2N3O**

Harmonic vibrations (cm^-1): 20, 32, 50, 64, 78, 90, 119, 152, 161, 190, 205, 240, 252, 268, 287, 307, 321, 339, 354, 379, 446, 462, 520, 548, 601, 620, 643, 709, 728, 782, 831, 850, 855, 859, 911, 931, 954, 977, 992, 996, 1000, 1062, 1066, 1076, 1098, 1119, 1152, 1156, 1167, 1177, 1182, 1204, 1231, 1238, 1275, 1284, 1306, 1324, 1343, 1349, 1393, 1404, 1419, 1421, 1434, 1446, 1474, 1496, 1504, 1509, 1517, 1521, 1590, 1653, 1663, 1671, 2997, 3002, 3045, 3055, 3064, 3088, 3098, 3113, 3122, 3150, 3254, 3276, 3442, 3472, 3501, 3579, 3590
Zero-point energy: 729.1 kJ/mol
Entropy at 298.15 K (vibrations below 60 cm^-1 counted as 60): 557.0 J/(mol K)
Rotational constants (GHz): 0.556, 0.367, 0.289

**C[C@H](CNN)/C(=N/OP(C)C)c1cccc([C@H](O)S(N)(=O)=O)n1, C12H22N5O4PS**

Harmonic vibrations (cm^-1): 19, 24, 31, 44, 52, 56, 71, 74, 98, 112, 126, 143, 148, 168, 178, 190, 197, 210, 224, 228, 233, 239, 247, 272, 279, 292, 308, 324, 336, 341, 389, 407, 427, 443, 455, 484, 506, 534, 550, 580, 588, 606, 621, 669, 690, 704, 721, 736, 758, 787, 802, 825, 840, 866, 875, 890, 914, 915, 927, 947, 961, 966, 969, 1001, 1011, 1017, 1048, 1070, 1081, 1104, 1130, 1135, 1148, 1175, 1180, 1183, 1203, 1209, 1260, 1264, 1280, 1308, 1312, 1321, 1324, 1332, 1342, 1370, 1393, 1405, 1418, 1454, 1456, 1459, 1464, 1466, 1481, 1498, 1500, 1505, 1516, 1526, 1581, 1619, 1643, 1668, 1674, 2956, 3025, 3032, 3039, 3047, 3073, 3099, 3116, 3121, 3123, 3130, 3134, 3135, 3196, 3213, 3238, 3440, 3469, 3546, 3568, 3618, 3666
Zero-point energy: 945.9 kJ/mol
Entropy at 298.15 K (vibrations below 60 cm^-1 counted as 60): 724.4 J/(mol K)
Rotational constants (GHz): 0.399, 0.123, 0.111

**C[C@H](CNN)[C@H]1COC[C@@H](NS(=O)(=O)c2ncccn2)C1, C12H21N5O3S**

Harmonic vibrations (cm^-1): 17, 21, 34, 37, 58, 92, 107, 119, 134, 149, 173, 194, 219, 236, 256, 265, 277, 287, 299, 326, 337, 349, 380, 397, 449, 461, 474, 477, 502, 516, 528, 565, 602, 632, 644, 677, 770, 800, 804, 822, 845, 876, 898, 918, 926, 959, 968, 976, 984, 1002, 1004, 1006, 1013, 1025, 1072, 1088, 1104, 1110, 1117, 1144, 1147, 1175, 1184, 1188, 1196, 1205, 1206, 1215, 1253, 1271, 1283, 1298, 1299, 1311, 1325, 1335, 1346, 1355, 1359, 1374, 1403, 1405, 1409, 1420, 1424, 1425, 1431, 1457, 1467, 1489, 1495, 1498, 1502, 1507, 1513, 1518, 1606, 1614, 1671, 2976, 2982, 2986, 3012, 3020, 3031, 3032, 3038, 3060, 3075, 3101, 3110, 3126, 3139, 3185, 3189, 3223, 3453, 3487, 3565, 3583
Zero-point energy: 924.0 kJ/mol
Entropy at 298.15 K (vibrations below 60 cm^-1 counted as 60): 621.2 J/(mol K)
Rotational constants (GHz): 0.453, 0.145, 0.131

**C[C@H](CNN)c1ccc(C(F)(F)F)cc1, C10H13F3N2**

Harmonic vibrations (cm^-1): 9, 33, 40, 58, 120, 135, 156, 213, 223, 256, 278, 286, 345, 399, 408, 416, 436, 480, 500, 533, 585, 612, 645, 651, 753, 763, 805, 837, 854, 855, 889, 917, 949, 975, 991, 1020, 1036, 1063, 1093, 1120, 1139, 1166, 1176, 1180, 1205, 1207, 1236, 1285, 1292, 1321, 1339, 1357, 1360, 1376, 1401, 1417, 1453, 1483, 1499, 1510, 1514, 1559, 1628, 1668, 1683, 2945, 3031, 3041, 3063, 3114, 3136, 3178, 3184, 3209, 3210, 3419, 3547, 3565
Zero-point energy: 591.1 kJ/mol
Entropy at 298.15 K (vibrations below 60 cm^-1 counted as 60): 506.1 J/(mol K)
Rotational constants (GHz): 1.671, 0.226, 0.220